A distorted molecule: computed positions (Å) and forces (eV/Å, ±0.009); atoms in the order of the SMILES, hydrogens last

CC[C@@H](O)CSC

Energy above the relaxed shape: 0.684 eV

19
positions, forces
C 2.535 -0.826 0.689 -2.350 -0.266 2.676
C 1.005 -0.674 1.166 1.572 0.257 -0.011
C 0.159 -0.266 -0.028 -0.228 -0.235 -0.165
O 0.311 -1.322 -0.951 0.769 -0.137 -0.144
C -1.281 -0.190 0.395 -0.107 5.088 -0.003
S -2.475 0.163 -0.977 0.263 -1.221 0.901
C -1.997 1.801 -1.385 -0.693 1.530 0.101
H 2.560 -1.624 -0.018 0.407 -0.262 -0.482
H 2.817 0.119 0.340 0.652 1.124 -1.003
H 3.121 -1.016 1.598 0.036 -0.279 -0.473
H 0.684 -1.664 1.587 -0.038 1.017 -0.408
H 0.905 0.135 1.935 0.228 -0.808 -0.406
H 0.463 0.746 -0.451 0.014 -1.167 0.420
H -0.367 -1.280 -1.617 -0.518 0.261 -0.331
H -1.578 -1.044 0.871 -0.868 -2.195 1.160
H -1.347 0.746 1.144 -0.120 -2.070 -1.389
H -2.717 2.133 -2.158 0.435 -0.122 0.317
H -1.005 1.829 -1.807 0.283 0.214 -0.030
H -2.105 2.512 -0.521 0.262 -0.727 -0.731

Bond to hydrogen, length, relaxed length, force on H away from its neighbour:
C1–H8 1.066 1.087 0.525
C1–H9 1.046 1.090 1.526
C1–H10 1.098 1.090 -0.324
C2–H11 1.123 1.092 -1.039
C2–H12 1.121 1.093 -0.882
C3–H13 1.138 1.099 -1.190
O4–H14 0.951 0.964 0.612
C5–H15 1.022 1.091 2.627
C5–H16 1.201 1.091 -2.474
C7–H17 1.107 1.087 -0.541
C7–H18 1.078 1.087 0.278
C7–H19 1.124 1.087 -1.047